Computed enthalpies of homolysis (isolated molecules, 298.15 K, from a machine-learned potential, ±0.02 eV)

COCC(=O)OCCCl

{"bond": "C-O", "radicals_formed": "COC[C]=O + [O]CCCl", "enthalpy_of_homolysis_ev": 4.278}
{"bond": "C-H", "radicals_formed": "COCC(=O)OC[CH]Cl + hydrogen atom, [H]", "enthalpy_of_homolysis_ev": 4.230}
{"bond": "C-H", "radicals_formed": "[CH2]OCC(=O)OCCCl + hydrogen atom, [H]", "enthalpy_of_homolysis_ev": 4.222}
{"bond": "C-H", "radicals_formed": "COCC(=O)O[CH]CCl + hydrogen atom, [H]", "enthalpy_of_homolysis_ev": 4.189}
{"bond": "C-O", "radicals_formed": "COCC([O])=O + [CH2]CCl", "enthalpy_of_homolysis_ev": 3.864}
{"bond": "C-C", "radicals_formed": "[CH2]OC + O=[C]OCCCl", "enthalpy_of_homolysis_ev": 3.827}
{"bond": "C-H", "radicals_formed": "CO[CH]C(=O)OCCCl + hydrogen atom, [H]", "enthalpy_of_homolysis_ev": 3.808}
{"bond": "C-C", "radicals_formed": "[CH2]OC(=O)COC + [CH2]Cl", "enthalpy_of_homolysis_ev": 3.802}
{"bond": "C-O", "radicals_formed": "methyl radical, [CH3] + [O]CC(=O)OCCCl", "enthalpy_of_homolysis_ev": 3.696}
{"bond": "C-Cl", "radicals_formed": "[CH2]COC(=O)COC + chlorine atom, [Cl]", "enthalpy_of_homolysis_ev": 3.668}
{"bond": "C-O", "radicals_formed": "methoxy radical, C[O] + [CH2]C(=O)OCCCl", "enthalpy_of_homolysis_ev": 3.439}

COCC(=O)OCCN

{"bond": "N-H", "radicals_formed": "COCC(=O)OCC[NH] + hydrogen atom, [H]", "enthalpy_of_homolysis_ev": 4.383}
{"bond": "C-O", "radicals_formed": "COC[C]=O + NCC[O]", "enthalpy_of_homolysis_ev": 4.282}
{"bond": "C-H", "radicals_formed": "COCC(=O)O[CH]CN + hydrogen atom, [H]", "enthalpy_of_homolysis_ev": 4.266}
{"bond": "C-H", "radicals_formed": "[CH2]OCC(=O)OCCN + hydrogen atom, [H]", "enthalpy_of_homolysis_ev": 4.233}
{"bond": "C-O", "radicals_formed": "COCC([O])=O + [CH2]CN", "enthalpy_of_homolysis_ev": 3.956}
{"bond": "C-H", "radicals_formed": "COCC(=O)OC[CH]N + hydrogen atom, [H]", "enthalpy_of_homolysis_ev": 3.856}
{"bond": "C-H", "radicals_formed": "CO[CH]C(=O)OCCN + hydrogen atom, [H]", "enthalpy_of_homolysis_ev": 3.813}
{"bond": "C-C", "radicals_formed": "[CH2]OC + NCCO[C]=O", "enthalpy_of_homolysis_ev": 3.780}
{"bond": "C-N", "radicals_formed": "[CH2]COC(=O)COC + amino radical, [NH2]", "enthalpy_of_homolysis_ev": 3.768}
{"bond": "C-O", "radicals_formed": "methyl radical, [CH3] + NCCOC(=O)C[O]", "enthalpy_of_homolysis_ev": 3.672}
{"bond": "C-C", "radicals_formed": "[CH2]OC(=O)COC + [CH2]N", "enthalpy_of_homolysis_ev": 3.594}
{"bond": "C-O", "radicals_formed": "methoxy radical, C[O] + [CH2]C(=O)OCCN", "enthalpy_of_homolysis_ev": 3.432}